Reaction thermochemistry, calculated (gas phase, 298.15 K, machine-learned potential, ±0.5 kcal/mol)

reaction: heat of reaction (kcal/mol)
- NCCCC=O + hydroxylamine (NO) -> NCCCC=NO + water (O): -11.6
- NCCCC=O + hydrogen peroxide (OO) -> NCCCC(=O)O + water (O): -88.8
- NCCCC=O + methane (C) -> acetaldehyde (CC=O) + CCCN: 3.4
- NCCCC=O + methane (C) -> CCCC=O + methylamine (CN): 5.2